Bonds broken and formed (computed, isolated molecules, 298.15 K, bond dissociation enthalpies in kJ/mol, ±2 kJ/mol):

C=CC=Cc1cccs1 + O (water) → C=CC(O)=Cc1cccs1 + [H][H] (hydrogen): ΔH 63.9 kJ/mol
  broken: C-H in C=CC=Cc1cccs1 433.7, O-H in O (water) 496.4
  formed: C-O in C=CC(O)=Cc1cccs1 430.8, H-H in [H][H] (hydrogen) 435.4